## Reaction thermochemistry, computed (gas phase, 298.15 K, ±0.8 kcal/mol)

| reaction | heat of reaction (kcal/mol) |
| --- | --- |
| CC(C)(C)c1ccc(C(N)=O)nn1 + ClCl -> CC(C)(C)c1cc(Cl)c(C(N)=O)nn1 + Cl | -23.2 |
| CC(C)(C)c1ccc(C(N)=O)nn1 + O -> CC(C)(C)c1ccc(C(=O)O)nn1 + N | 4.0 |
| CC(C)(C)c1ccc(C(N)=O)nn1 + C -> CC + CC(C)c1ccc(C(N)=O)nn1 | 4.3 |
| CC(C)(C)c1ccc(C(N)=O)nn1 + O[N+](=O)[O-] -> CC(C)(C)c1nnc(C(N)=O)cc1[N+](=O)[O-] + O | -19.7 |
| CC(C)(C)c1ccc(C(N)=O)nn1 + ClCl -> CC(C)(CCl)c1ccc(C(N)=O)nn1 + Cl | -28.9 |
| CC(C)(C)c1ccc(C(N)=O)nn1 + O[N+](=O)[O-] -> CC(C)(C)c1cc([N+](=O)[O-])c(C(N)=O)nn1 + O | -19.2 |
| CC(C)(C)c1ccc(C(N)=O)nn1 + ClCl -> CC(C)(C)c1nnc(C(N)=O)cc1Cl + Cl | -24.8 |
| C=CCC1=CC1C(=C)C + C=CC=C -> C=C(C)C1C=C1CC1CC=CCC1 | -40.8 |
| C=CCC1=CC1C(=C)C + Br -> C=CCC1=CC1C(C)(C)Br | -19.9 |
| C=CCC1=CC1C(=C)C + C -> C=C + C=C(C)C1C=C1CC | 4.3 |
| C=CCC1=CC1C(=C)C + BrBr -> C=C(C)C1C=C1CC(Br)CBr | -30.2 |
| C=CCC1=CC1C(=C)C + C=CC=C -> C=CCC1=CC1C1(C)CC=CCC1 | -38.1 |
| C=CCC1=CC1C(=C)C + Cl -> C=C(C)C1C=C1CCCCl | -15.4 |
| C=CCC1=CC1C(=C)C + C -> C=CC + C=CCC1=CC1C | 7.5 |
| C=CCC1=CC1C(=C)C + [H][H] -> C=CCC1CC1C(=C)C | -50.6 |
| CC(CCc1ccccc1)CC1CC1 + ClCl -> CC(CCc1ccccc1Cl)CC1CC1 + Cl | -29.8 |
| CC(CCc1ccccc1)CC1CC1 + ClCl -> ClCC(CCc1ccccc1)CC1CC1 + Cl | -29.0 |
| CC(CCc1ccccc1)CC1CC1 + C -> CC + c1ccc(CCCCC2CC2)cc1 | 4.2 |
| CC(CCc1ccccc1)CC1CC1 + [H][H] -> CC(C)CC(C)CCc1ccccc1 | -37.2 |
| CC(CCc1ccccc1)CC1CC1 + [H][H] -> CCCCC(C)CCc1ccccc1 | -35.6 |
| CC(CCc1ccccc1)CC1CC1 + ClCl -> CC(CCc1cccc(Cl)c1)CC1CC1 + Cl | -29.5 |
| CC(CCc1ccccc1)CC1CC1 + C -> CCC(C)CC1CC1 + Cc1ccccc1 | 3.7 |
| CC(CCc1ccccc1)CC1CC1 + O[N+](=O)[O-] -> CC(CCc1ccc([N+](=O)[O-])cc1)CC1CC1 + O | -30.9 |
| COC1CCN(Cl)C1 + ClCl -> COC1CC(Cl)N(Cl)C1 + Cl | -32.7 |
| COC1CCN(Cl)C1 + ClCl -> ClCOC1CCN(Cl)C1 + Cl | -31.9 |